A distorted molecule: computed positions (Å), relaxed positions (Å), forces (kcal/mol/Å, ±0.2) and work on the way back, half of force times distance (kcal/mol); atoms in the order of the SMILES, hydrogens last

# CCCC(=S)OCNC(C)=O

atom x y z x0 y0 z0 Fx Fy Fz work
C1 0.728 -0.481 -2.016 0.794 -0.549 -2.015 49.0 -67.4 12.6 3.9
C2 -0.644 -0.855 -2.534 -0.612 -0.864 -2.504 -10.0 52.5 77.4 0.8
C3 -1.502 -1.584 -1.417 -1.468 -1.579 -1.450 103.8 1.6 -19.4 2.1
C4 -1.602 -0.688 -0.265 -1.602 -0.744 -0.211 -6.7 -31.6 37.4 1.9
S5 -2.618 0.574 -0.056 -2.596 0.555 -0.101 3.1 8.5 -9.1 0.2
O6 -0.842 -1.234 0.686 -0.778 -1.174 0.738 16.7 47.6 45.7 3.2
C7 -0.706 -0.423 1.994 -0.721 -0.437 1.982 -17.4 29.9 -46.5 0.2
N8 -0.053 0.881 1.849 -0.070 0.813 1.845 -66.9 -42.8 -11.1 2.0
C9 1.257 0.905 1.941 1.300 0.907 1.898 125.2 -12.2 -14.0 3.0
C10 1.882 2.307 1.580 1.860 2.268 1.580 23.9 -92.5 -9.2 1.5
O11 2.035 -0.094 2.156 2.002 -0.041 2.185 -69.4 68.2 -7.1 2.8
H12 1.249 -1.514 -1.623 1.301 -1.449 -1.667 -22.3 58.9 -18.8 1.7
H13 0.800 0.236 -1.185 0.775 0.156 -1.184 -9.5 -6.2 -7.8 0.4
H14 1.347 -0.120 -2.849 1.391 -0.109 -2.812 -1.7 -0.5 7.9 0.1
H15 -0.579 -1.474 -3.340 -0.566 -1.506 -3.385 4.4 -36.0 -52.4 1.8
H16 -1.093 0.116 -2.802 -1.124 0.053 -2.799 -11.3 -14.4 -2.8 0.6
H17 -2.385 -1.749 -1.841 -2.464 -1.761 -1.849 -89.5 -17.4 -34.1 3.8
H18 -0.988 -2.584 -1.190 -1.007 -2.530 -1.181 -16.9 36.7 0.5 1.2
H19 -1.713 -0.201 2.327 -1.738 -0.292 2.333 -1.3 -12.4 2.9 0.6
H20 -0.088 -1.022 2.599 -0.139 -1.073 2.636 9.5 -18.0 14.0 0.5
H21 -0.622 1.632 1.420 -0.607 1.574 1.468 19.6 -18.1 13.1 1.0
H22 1.159 3.017 1.539 1.096 3.040 1.531 -47.6 51.4 -5.1 2.1
H23 2.592 2.527 2.340 2.593 2.528 2.340 17.7 5.9 6.7 0.0
H24 2.345 2.141 0.581 2.376 2.213 0.624 -2.5 8.5 19.3 0.7

Sum of the work: 36.0 kcal/mol. Energy above the relaxed shape: 36.4 kcal/mol